**Bond strengths, computed (isolated molecules, 298.15 K, ±0.018 eV)**

N#CCCCCCO:

| bond | radicals formed | bond dissociation enthalpy (eV) |
| --- | --- | --- |
| C-C | [C]#N + [CH2]CCCCO | 5.282 |
| C-C | [CH2]C#N + [CH2]CCCO | 3.639 |
| C-C | [CH2]CC#N + [CH2]CCO | 3.948 |
| C-C | [CH2]CCC#N + [CH2]CO | 3.899 |
| C-C | [CH2]CCCC#N + [CH2]O | 3.747 |
| C-O | [CH2]CCCCC#N + [OH] (hydroxyl radical) | 4.095 |
| C-H | N#C[CH]CCCCO + [H] (hydrogen atom) | 4.043 |
| C-H | N#CC[CH]CCCO + [H] (hydrogen atom) | 4.337 |
| C-H | N#CCC[CH]CCO + [H] (hydrogen atom) | 4.270 |
| C-H | N#CCCC[CH]CO + [H] (hydrogen atom) | 4.317 |
| C-H | N#CCCCC[CH]O + [H] (hydrogen atom) | 4.117 |
| O-H | N#CCCCCC[O] + [H] (hydrogen atom) | 4.548 |

N#CCCCCl:

| bond | radicals formed | bond dissociation enthalpy (eV) |
| --- | --- | --- |
| C-C | [C]#N + [CH2]CCCl | 5.263 |
| C-C | [CH2]C#N + [CH2]CCl | 3.607 |
| C-C | [CH2]CC#N + [CH2]Cl | 3.903 |
| C-Cl | [CH2]CCC#N + [Cl] (chlorine atom) | 3.691 |
| C-H | N#C[CH]CCCl + [H] (hydrogen atom) | 4.075 |
| C-H | N#CC[CH]CCl + [H] (hydrogen atom) | 4.338 |
| C-H | N#CCC[CH]Cl + [H] (hydrogen atom) | 4.260 |

N#CCCCO:

| bond | radicals formed | bond dissociation enthalpy (eV) |
| --- | --- | --- |
| C-C | [C]#N + [CH2]CCO | 5.304 |
| C-C | [CH2]C#N + [CH2]CO | 3.666 |
| C-C | [CH2]CC#N + [CH2]O | 3.852 |
| C-O | [CH2]CCC#N + [OH] (hydroxyl radical) | 4.133 |
| C-H | N#C[CH]CCO + [H] (hydrogen atom) | 4.065 |
| C-H | N#CC[CH]CO + [H] (hydrogen atom) | 4.409 |
| C-H | N#CCC[CH]O + [H] (hydrogen atom) | 4.138 |
| O-H | N#CCCC[O] + [H] (hydrogen atom) | 4.587 |